Computed proton affinities (isolated molecules, 298.15 K, machine-learned potential, ±0.4 kcal/mol)

**O=[N+]([O-])C1CCO1**

ion formed,atom,proton affinity (kcal/mol)
O=[N+]([O-])C1CC[OH+]1,O,182.0

**C=CBCS(C)=O**

ion formed,atom,proton affinity (kcal/mol)
C=CBCS(C)=[OH+],O,217.3

**NC1CCCC(Cl)N1**

ion formed,atom,proton affinity (kcal/mol)
[NH3+]C1CCCC(Cl)N1,N,221.8
NC1CCCC(Cl)[NH2+]1,N,219.6